Reaction enthalpies from bond strengths (computed, isolated molecules, 298.15 K, bond dissociation enthalpies in kJ/mol, ±1.9 kJ/mol)

CC(N)(O)CF + OO (hydrogen peroxide) → NC(O)(O)CF + CO (methanol); broken C-C in CC(N)(O)CF 366, O-O in OO (hydrogen peroxide) 210; formed C-O in NC(O)(O)CF 418, C-O in CO (methanol) 384; ΔH 576 - 802 = -226 kJ/mol